Bonds broken and formed, calculated (gas phase, 298.15 K, bond dissociation enthalpies in kJ/mol, ±2 kJ/mol):

NC(=O)CC(=O)N=COc1ccccc1 + hydrogen chloride (Cl) → NC(=O)CC(=O)N=COc1ccccc1Cl + hydrogen ([H][H]); broken C-H in NC(=O)CC(=O)N=COc1ccccc1 478.1, Cl-H in hydrogen chloride (Cl) 431.1; formed C-Cl in NC(=O)CC(=O)N=COc1ccccc1Cl 405.8, H-H in hydrogen ([H][H]) 435.4; ΔH 909.2 - 841.2 = 68.0 kJ/mol

NCCOC(=O)C(O)C1CC1 + methane (C) → CC(O)C1CC1 + NCCOC=O; broken C-C in NCCOC(=O)C(O)C1CC1 371.7, C-H in methane (C) 438.0; formed C-C in CC(O)C1CC1 362.2, C-H in NCCOC=O 413.8; ΔH 809.7 - 776.0 = 33.7 kJ/mol